# Reaction thermochemistry (computed, isolated molecules, 298.15 K, ±0.7 kcal/mol)

reaction	type	reaction enthalpy (kcal/mol)	ΔG (kcal/mol)
CP(C)C=COCC(N)=O + [H][H] = CP(C)CCOCC(N)=O	hydrogenation of the C=C bond	-24.1	-15.4
CP(C)C=COCC(N)=O + ClCl = CP(C=COCC(N)=O)CCl + Cl	chlorination of a saturated carbon	-26.7	-25.5
CP(C)C=COCC(N)=O + Br = CP(C)CC(Br)OCC(N)=O	addition of hydrogen bromide to the C=C bond	-15.6	-4.5
CP(C)C=COCC(N)=O + Cl = CP(C)C(Cl)COCC(N)=O	addition of hydrogen chloride to the C=C bond	-9.1	2.0
C1CCc2nc(SC3CNCC4CCNC43)nnc2C1 + ClCl = ClC1NCC(Sc2nnc3c(n2)CCCC3)C2NCCC12 + Cl	chlorination of a saturated carbon	-33.1	-32.5
C1CCc2nc(SC3CNCC4CCNC43)nnc2C1 + OO = O=S(c1nnc2c(n1)CCCC2)C1CNCC2CCNC21 + O	oxidation of the sulfur atom with hydrogen peroxide	-43.2	-41.7
C1CCc2nc(SC3CNCC4CCNC43)nnc2C1 + ClCl = ClC1CCCc2nnc(SC3CNCC4CCNC43)nc21 + Cl	chlorination of a saturated carbon	-26.7	-25.5
CC(=O)OCN=CCC#N + O = CC(=O)OCN=CCC(N)=O	addition of water to the C≡N bond	-21.2	-9.1
CC(=O)OCN=CCC#N + ClCl = CC(=O)OCN=CC(Cl)C#N + Cl	chlorination of a saturated carbon	-22.4	-21.7
CC(=O)OCN=CCC#N + [H][H] = CC(=O)OCNCCC#N	hydrogenation of the C=N bond	-26.0	-17.1
CC(=O)OCN=CCC#N + O = CC(=O)O + N#CCC=NCO	hydrolysis of the C(=O)-O bond	1.7	0.3
C=Cc1cc2ccc(SC)cc2o1 + C = C=C + CSc1ccc2cc(C)oc2c1	exchange of groups with methane	8.1	6.6
C=Cc1cc2ccc(SC)cc2o1 + BrBr = CSc1ccc2cc(C(Br)CBr)oc2c1	addition of bromine to the C=C bond	-24.5	-12.8
C=Cc1cc2ccc(SC)cc2o1 + ClCl = C=Cc1oc2cc(SC)ccc2c1Cl + Cl	chlorination of the aromatic ring	-27.3	-26.8
C=Cc1cc2ccc(SC)cc2o1 + C=CC=C = CSc1ccc2cc(C3CC=CCC3)oc2c1	Diels-Alder reaction with 1,3-butadiene	-36.2	-21.5